**Bond dissociation enthalpy by substituent, computed (isolated molecules, 298.15 K, ±2 kJ/mol)**

| substituent | molecule | product | bond dissociation enthalpy (kJ/mol) |
| --- | --- | --- | --- |
| H | C=CCNC(=O)NC | C=CC[N]C(=O)NC + [H] | 425.5 |
| isopropyl | C=CCNC(=O)NCC(C)C | C=CC[N]C(=O)NCC(C)C + [H] | 425.6 |
| methyl | C=CCNC(=O)NCC | C=CC[N]C(=O)NCC + [H] | 426.7 |
| ethynyl | C#CCNC(=O)NCC=C | C#CCNC(=O)[N]CC=C + [H] | 427.4 |
| hydroxymethyl | C=CCNC(=O)NCCO | C=CC[N]C(=O)NCCO + [H] | 427.5 |
| phenyl | C=CCNC(=O)NCc1ccccc1 | C=CC[N]C(=O)NCc1ccccc1 + [H] | 427.9 |
| aminomethyl | C=CCNC(=O)NCCN | C=CC[N]C(=O)NCCN + [H] | 428.0 |
| carboxy | C=CCNC(=O)NCC(=O)O | C=CC[N]C(=O)NCC(=O)O + [H] | 428.9 |
| acetyl | C=CCNC(=O)NCC(C)=O | C=CC[N]C(=O)NCC(C)=O + [H] | 428.9 |
| vinyl | C=CCNC(=O)NCC=C | C=CC[N]C(=O)NCC=C + [H] | 429.1 |
| methylthio | C=CCNC(=O)NCSC | C=CC[N]C(=O)NCSC + [H] | 429.5 |
| formyl | C=CCNC(=O)NCC=O | C=CC[N]C(=O)NCC=O + [H] | 430.5 |
| methoxy | C=CCNC(=O)NCOC | C=CC[N]C(=O)NCOC + [H] | 431.5 |
| trifluoromethyl | C=CCNC(=O)NCC(F)(F)F | C=CC[N]C(=O)NCC(F)(F)F + [H] | 432.1 |
| carbamoyl | C=CCNC(=O)NCC(N)=O | C=CC[N]C(=O)NCC(N)=O + [H] | 432.4 |
| mercapto | C=CCNC(=O)NCS | C=CC[N]C(=O)NCS + [H] | 433.1 |
| chloro | C=CCNC(=O)NCCl | C=CC[N]C(=O)NCCl + [H] | 434.1 |
| acetamido | C=CCNC(=O)NCNC(C)=O | C=CC[N]C(=O)NCNC(C)=O + [H] | 436.3 |
| methylsulfonyl | C=CCNC(=O)NCS(C)(=O)=O | C=CC[N]C(=O)NCS(C)(=O)=O + [H] | 436.9 |
| dimethylamino | C=CCNC(=O)NCN(C)C | C=CC[N]C(=O)NCN(C)C + [H] | 439.0 |

| substituent | molecule | product | bond dissociation enthalpy (kJ/mol) |
| --- | --- | --- | --- |
| 2-furyl | COP(=O)(Cc1ccco1)OC | CO[P](=O)OC + [CH2]c1ccco1 | 321.0 |
| propynyl | CC#CCP(=O)(OC)OC | [CH2]C#CC + CO[P](=O)OC | 333.0 |
| isopropenyl | C=C(C)CP(=O)(OC)OC | [CH2]C(=C)C + CO[P](=O)OC | 333.6 |
| 4-cyanophenyl | COP(=O)(Cc1ccc(C#N)cc1)OC | CO[P](=O)OC + [CH2]c1ccc(C#N)cc1 | 336.1 |
| 4-aminophenyl | COP(=O)(Cc1ccc(N)cc1)OC | CO[P](=O)OC + [CH2]c1ccc(N)cc1 | 337.2 |
| 4-chlorophenyl | COP(=O)(Cc1ccc(Cl)cc1)OC | CO[P](=O)OC + [CH2]c1ccc(Cl)cc1 | 338.5 |
| 4-methylphenyl | COP(=O)(Cc1ccc(C)cc1)OC | CO[P](=O)OC + [CH2]c1ccc(C)cc1 | 339.4 |
| 4-pyridyl | COP(=O)(Cc1ccncc1)OC | CO[P](=O)OC + [CH2]c1ccncc1 | 342.0 |
| formyl | COP(=O)(CC=O)OC | CO[P](=O)OC + [CH2]C=O | 351.6 |
| methylthio | COP(=O)(CSC)OC | CO[P](=O)OC + [CH2]SC | 354.3 |
| acetamido | COP(=O)(CNC(C)=O)OC | CO[P](=O)OC + [CH2]NC(C)=O | 354.6 |
| fluoro | COP(=O)(CF)OC | CO[P](=O)OC + [CH2]F | 360.3 |
| chloro | COP(=O)(CCl)OC | CO[P](=O)OC + [CH2]Cl | 360.7 |
| methoxycarbonyl | COC(=O)CP(=O)(OC)OC | [CH2]C(=O)OC + CO[P](=O)OC | 365.3 |
| carbamoyl | COP(=O)(CC(N)=O)OC | CO[P](=O)OC + [CH2]C(N)=O | 380.8 |
| ethyl | CCCP(=O)(OC)OC | [CH2]CC + CO[P](=O)OC | 384.0 |
| isopropyl | COP(=O)(CC(C)C)OC | CO[P](=O)OC + [CH2]C(C)C | 384.0 |
| allyl | C=CCCP(=O)(OC)OC | [CH2]CC=C + CO[P](=O)OC | 384.4 |
| fluoromethyl | COP(=O)(CCF)OC | CO[P](=O)OC + [CH2]CF | 384.6 |
| difluoromethyl | COP(=O)(CC(F)F)OC | CO[P](=O)OC + [CH2]C(F)F | 385.6 |